Relaxed molecules: calculated positions (Å); atoms in the order of the SMILES, hydrogens last

C#C[C@@H]1C[C@H]1CCO

atom,x (Å),y (Å),z (Å)
C1,-1.860,-0.968,-2.610
C2,-1.292,-1.005,-1.545
C3,-0.608,-1.017,-0.281
C4,-1.391,-0.811,0.996
C5,-0.489,0.275,0.507
C6,0.803,0.583,1.214
C7,1.818,1.254,0.303
O8,2.225,0.427,-0.773
H9,-2.364,-0.949,-3.544
H10,0.239,-1.685,-0.219
H11,-2.456,-0.674,0.897
H12,-1.070,-1.380,1.856
H13,-0.984,1.124,0.051
H14,1.232,-0.341,1.610
H15,0.607,1.241,2.065
H16,1.410,2.199,-0.071
H17,2.725,1.483,0.860
H18,1.455,0.243,-1.315

O=C1N[C@@H]([C@H]2CO2)[C@H]1S

atom,x (Å),y (Å),z (Å)
O1,-2.883,0.829,0.461
C2,-1.725,0.579,0.633
N3,-1.039,-0.589,0.848
C4,0.296,-0.003,0.823
C5,1.147,-0.371,-0.358
C6,1.014,-1.655,-1.041
O7,0.483,-0.459,-1.616
C8,-0.414,1.389,0.737
S9,0.001,2.575,-0.534
H10,-1.359,-1.543,0.862
H11,0.863,-0.155,1.743
H12,2.104,0.138,-0.396
H13,1.865,-2.073,-1.563
H14,0.267,-2.364,-0.706
H15,-0.370,1.927,1.682
H16,-0.254,1.776,-1.577

CC(=O)C/C=C/[C@@H]1C[C@@H]1c1ccc(N)cc1

atom,x (Å),y (Å),z (Å)
C1,-2.047,1.067,1.087
C2,-2.607,-0.175,0.451
O3,-2.885,-1.170,1.084
C4,-2.768,-0.142,-1.064
C5,-1.487,-0.623,-1.680
C6,-0.603,0.180,-2.276
C7,0.742,-0.200,-2.748
C8,1.343,-1.547,-2.476
C9,1.878,-0.365,-1.725
C10,1.621,-0.153,-0.278
C11,0.990,-1.090,0.539
C12,0.721,-0.825,1.875
C13,1.088,0.393,2.445
N14,0.740,0.699,3.764
C15,1.741,1.332,1.644
C16,1.996,1.059,0.307
H17,-2.752,1.888,0.948
H18,-1.116,1.344,0.590
H19,-1.864,0.906,2.145
H20,-2.983,0.873,-1.398
H21,-3.597,-0.798,-1.326
H22,-1.272,-1.678,-1.557
H23,-0.853,1.232,-2.379
H24,1.051,0.278,-3.669
H25,0.745,-2.261,-1.932
H26,1.966,-1.980,-3.243
H27,2.832,0.017,-2.066
H28,0.696,-2.049,0.136
H29,0.203,-1.563,2.474
H30,0.611,-0.109,4.351
H31,1.346,1.372,4.204
H32,2.035,2.284,2.068
H33,2.495,1.807,-0.297

O=C(/C=C/O)CF

atom,x (Å),y (Å),z (Å)
O1,-1.545,-0.112,1.142
C2,-0.853,0.154,0.177
C3,0.568,-0.175,0.058
C4,1.168,-0.824,1.067
O5,2.456,-1.195,1.115
C6,-1.519,0.873,-0.981
F7,-0.640,1.140,-2.015
H8,1.102,0.111,-0.837
H9,0.622,-1.105,1.955
H10,2.897,-0.926,0.303
H11,-1.929,1.814,-0.619
H12,-2.326,0.248,-1.362

O=C(/C=C\C(F)F)CC(F)(F)F

atom,x (Å),y (Å),z (Å)
O1,1.623,-0.594,-0.288
C2,0.575,-0.486,0.311
C3,-0.749,-0.551,-0.355
C4,-0.944,-0.413,-1.670
C5,0.106,-0.147,-2.701
F6,0.386,-1.301,-3.360
F7,-0.415,0.716,-3.616
C8,0.581,-0.310,1.822
C9,0.074,1.041,2.263
F10,0.725,2.033,1.652
F11,0.236,1.200,3.579
F12,-1.230,1.200,2.002
H13,-1.608,-0.702,0.284
H14,-1.947,-0.477,-2.074
H15,1.032,0.267,-2.318
H16,-0.049,-1.063,2.295
H17,1.604,-0.415,2.171

O=CC#CCF

atom,x (Å),y (Å),z (Å)
O1,1.946,-2.364,-0.705
C2,0.985,-2.074,-0.032
C3,0.382,-0.758,-0.038
C4,-0.149,0.326,-0.008
C5,-0.744,1.656,-0.009
F6,-1.820,1.715,0.854
H7,0.506,-2.803,0.636
H8,-0.009,2.393,0.311
H9,-1.095,1.909,-1.009

CC(C)(C)[C@@H](Cl)Cc1ccc(C(F)(F)F)cc1

atom,x (Å),y (Å),z (Å)
C1,3.084,1.681,0.541
C2,1.718,1.747,1.216
C3,1.350,3.204,1.494
C4,1.770,1.009,2.558
C5,0.622,1.093,0.355
Cl6,0.345,2.021,-1.168
C7,0.874,-0.363,-0.034
C8,-0.347,-1.027,-0.607
C9,-0.501,-1.201,-1.981
C10,-1.647,-1.789,-2.498
C11,-2.655,-2.209,-1.639
C12,-3.873,-2.888,-2.186
F13,-3.717,-4.220,-2.237
F14,-4.158,-2.486,-3.429
F15,-4.955,-2.658,-1.434
C16,-2.517,-2.047,-0.264
C17,-1.367,-1.460,0.242
H18,3.420,0.652,0.410
H19,3.823,2.193,1.159
H20,3.064,2.166,-0.434
H21,2.074,3.638,2.185
H22,0.361,3.276,1.948
H23,1.350,3.796,0.581
H24,2.443,1.537,3.235
H25,0.785,0.977,3.028
H26,2.141,-0.010,2.459
H27,-0.326,1.167,0.890
H28,1.183,-0.907,0.859
H29,1.696,-0.404,-0.748
H30,0.277,-0.861,-2.651
H31,-1.763,-1.911,-3.565
H32,-3.302,-2.375,0.401
H33,-1.258,-1.337,1.313

F[C@@H]1CCC=C1c1ccccc1

atom,x (Å),y (Å),z (Å)
F1,-0.831,-0.008,-2.459
C2,0.147,-0.713,-1.734
C3,0.043,-2.202,-2.034
C4,-0.812,-2.790,-0.900
C5,-0.707,-1.746,0.172
C6,-0.155,-0.604,-0.263
C7,0.087,0.625,0.504
C8,0.253,0.585,1.893
C9,0.474,1.750,2.614
C10,0.541,2.977,1.960
C11,0.388,3.027,0.579
C12,0.166,1.860,-0.145
H13,1.100,-0.273,-2.023
H14,-0.366,-2.363,-3.028
H15,1.042,-2.635,-2.003
H16,-1.853,-2.929,-1.199
H17,-0.444,-3.762,-0.570
H18,-1.084,-1.900,1.174
H19,0.226,-0.366,2.406
H20,0.606,1.700,3.686
H21,0.715,3.883,2.522
H22,0.436,3.975,0.063
H23,0.026,1.911,-1.215